# Conformers, computed (gas phase, atoms numbered as in the SMILES, hydrogens last, ±0.1 kcal/mol)

## CC(=O)COCOCc1ccc(C#N)cc1

conformer: shape | energy above the lowest (kcal/mol)
- 1: C1-C2-C4-O5 3°; C2-C4-O5-C6 164°; C4-O5-C6-O7 -71°; O5-C6-O7-C8 -70°; C6-O7-C8-C9 84° | 0.00
- 2: C1-C2-C4-O5 154°; C2-C4-O5-C6 -89°; C4-O5-C6-O7 60°; O5-C6-O7-C8 74°; C6-O7-C8-C9 -176° | 0.14
- 3: C1-C2-C4-O5 168°; C2-C4-O5-C6 -94°; C4-O5-C6-O7 63°; O5-C6-O7-C8 72°; C6-O7-C8-C9 72° | 0.73
- 4: C1-C2-C4-O5 179°; C2-C4-O5-C6 75°; C4-O5-C6-O7 69°; O5-C6-O7-C8 67°; C6-O7-C8-C9 70° | 1.16
- 5: C1-C2-C4-O5 -175°; C2-C4-O5-C6 -82°; C4-O5-C6-O7 164°; O5-C6-O7-C8 -76°; C6-O7-C8-C9 -78° | 2.15

## CC(=O)COCOCc1ccc(Cl)cc1

- 1: C1-C2-C4-O5 148°; C2-C4-O5-C6 -87°; C4-O5-C6-O7 58°; O5-C6-O7-C8 76°; C6-O7-C8-C9 -176° | 0.00
- 2: C1-C2-C4-O5 162°; C2-C4-O5-C6 -91°; C4-O5-C6-O7 62°; O5-C6-O7-C8 74°; C6-O7-C8-C9 71° | 0.50
- 3: C1-C2-C4-O5 174°; C2-C4-O5-C6 77°; C4-O5-C6-O7 66°; O5-C6-O7-C8 61°; C6-O7-C8-C9 -95° | 0.59
- 4: C1-C2-C4-O5 177°; C2-C4-O5-C6 77°; C4-O5-C6-O7 67°; O5-C6-O7-C8 67°; C6-O7-C8-C9 -179° | 1.07
- 5: C1-C2-C4-O5 178°; C2-C4-O5-C6 76°; C4-O5-C6-O7 66°; O5-C6-O7-C8 65°; C6-O7-C8-C9 172° | 1.09

## CC(=O)COCOCc1ccccc1

- 1: C1-C2-C4-O5 -171°; C2-C4-O5-C6 172°; C4-O5-C6-O7 -64°; O5-C6-O7-C8 -61°; C6-O7-C8-C9 98° | 0.00
- 2: C1-C2-C4-O5 -162°; C2-C4-O5-C6 91°; C4-O5-C6-O7 -62°; O5-C6-O7-C8 -75°; C6-O7-C8-C9 -71° | 0.05
- 3: C1-C2-C4-O5 174°; C2-C4-O5-C6 77°; C4-O5-C6-O7 66°; O5-C6-O7-C8 61°; C6-O7-C8-C9 -95° | 0.07
- 4: C1-C2-C4-O5 23°; C2-C4-O5-C6 83°; C4-O5-C6-O7 70°; O5-C6-O7-C8 68°; C6-O7-C8-C9 69° | 0.30
- 5: C1-C2-C4-O5 49°; C2-C4-O5-C6 79°; C4-O5-C6-O7 -69°; O5-C6-O7-C8 -80°; C6-O7-C8-C9 166° | 0.42

## CC(=O)COCOCc1ccncc1

- 1: C1-C2-C4-O5 -1°; C2-C4-O5-C6 -164°; C4-O5-C6-O7 71°; O5-C6-O7-C8 70°; C6-O7-C8-C9 -84° | 0.00
- 2: C1-C2-C4-O5 14°; C2-C4-O5-C6 -172°; C4-O5-C6-O7 72°; O5-C6-O7-C8 70°; C6-O7-C8-C9 -87° | 0.02
- 3: C1-C2-C4-O5 150°; C2-C4-O5-C6 -87°; C4-O5-C6-O7 59°; O5-C6-O7-C8 75°; C6-O7-C8-C9 -175° | 0.64
- 4: C1-C2-C4-O5 168°; C2-C4-O5-C6 -94°; C4-O5-C6-O7 63°; O5-C6-O7-C8 73°; C6-O7-C8-C9 74° | 0.90
- 5: C1-C2-C4-O5 -180°; C2-C4-O5-C6 -74°; C4-O5-C6-O7 -66°; O5-C6-O7-C8 -65°; C6-O7-C8-C9 -177° | 1.15

## CC(=O)NCOCOCCC#N

- 1: C1-C2-N4-C5 178°; C2-N4-C5-O6 92°; N4-C5-O6-C7 -93°; C5-O6-C7-O8 134°; O6-C7-O8-C9 -69° | 0.00
- 2: C1-C2-N4-C5 -180°; C2-N4-C5-O6 -100°; N4-C5-O6-C7 83°; C5-O6-C7-O8 73°; O6-C7-O8-C9 66° | 0.10
- 3: C1-C2-N4-C5 176°; C2-N4-C5-O6 -95°; N4-C5-O6-C7 74°; C5-O6-C7-O8 171°; O6-C7-O8-C9 66° | 2.38
- 4: C1-C2-N4-C5 -172°; C2-N4-C5-O6 78°; N4-C5-O6-C7 -146°; C5-O6-C7-O8 141°; O6-C7-O8-C9 -66° | 2.67
- 5: C1-C2-N4-C5 16°; C2-N4-C5-O6 77°; N4-C5-O6-C7 175°; C5-O6-C7-O8 69°; O6-C7-O8-C9 71° | 3.58

## CC(=O)NCOCOCN

- 1: C1-C2-N4-C5 -170°; C2-N4-C5-O6 80°; N4-C5-O6-C7 178°; C5-O6-C7-O8 65°; O6-C7-O8-C9 67°; hydrogen bond N10-H···O3 2.17 Å | 0.00
- 2: C1-C2-N4-C5 -168°; C2-N4-C5-O6 91°; N4-C5-O6-C7 80°; C5-O6-C7-O8 -68°; O6-C7-O8-C9 -69° | 1.28
- 3: C1-C2-N4-C5 171°; C2-N4-C5-O6 -96°; N4-C5-O6-C7 -90°; C5-O6-C7-O8 58°; O6-C7-O8-C9 67°; hydrogen bond N4-H···N10 2.24 Å | 2.13
- 4: C1-C2-N4-C5 19°; C2-N4-C5-O6 74°; N4-C5-O6-C7 89°; C5-O6-C7-O8 -60°; O6-C7-O8-C9 -179° | 5.30